Reaction enthalpies from bond strengths (calculated, gas phase, 298.15 K, bond dissociation enthalpies in kcal/mol, machine-learned potential, ±0.5 kcal/mol)

CC(C)(CO)S(C)(=O)=O + S -> CS + CC(CO)S(C)(=O)=O: ΔH 7.2 kcal/mol
  broken: C-C in CC(C)(CO)S(C)(=O)=O 89.1, S-H in S 90.9
  formed: C-S in CS 74.4, C-H in CC(CO)S(C)(=O)=O 98.4

Cc1cnnc(N)c1 + ClCl -> Nc1cc(Cl)cnn1 + CCl: ΔH -17.5 kcal/mol
  broken: C-C in Cc1cnnc(N)c1 103.1, Cl-Cl in ClCl 57.8
  formed: C-Cl in Nc1cc(Cl)cnn1 94.8, C-Cl in CCl 83.6